**Conformers of CP(C)CNC(=O)CC(F)F (computed, isolated molecules, atoms numbered as in the SMILES, hydrogens last, ±0.4 kJ/mol)**

| conformer | shape | ΔE (kJ/mol) |
| --- | --- | --- |
| 1 | C1-P2-C4-N5 51°; P2-C4-N5-C6 98°; C4-N5-C6-O7 3°; N5-C6-C8-C9 121°; C6-C8-C9-F10 175° | 0.0 |
| 2 | C1-P2-C4-N5 -173°; P2-C4-N5-C6 106°; C4-N5-C6-O7 6°; N5-C6-C8-C9 123°; C6-C8-C9-F10 176° | 1.5 |
| 3 | C1-P2-C4-N5 -51°; P2-C4-N5-C6 98°; C4-N5-C6-O7 4°; N5-C6-C8-C9 48°; C6-C8-C9-F10 -68° | 4.1 |
| 4 | C1-P2-C4-N5 -52°; P2-C4-N5-C6 -98°; C4-N5-C6-O7 -3°; N5-C6-C8-C9 42°; C6-C8-C9-F10 -71° | 5.2 |